## Conformers of CC(=O)N[C@@]1(/C=N/O)C[C@@H]1/C=N\O (computed, gas phase, atoms numbered as in the SMILES, hydrogens last, ±0.4 kJ/mol)

conformer: shape | relative energy (kJ/mol)
- 1: C1-C2-N4-C5 -167°; C2-N4-C5-C6 79°; N4-C5-C6-N7 7°; C6-N7-O8-H19 176°; C9-C10-C11-N12 -140°; hydrogen bond O13-H···O3 1.84 Å | 0.0
- 2: C1-C2-N4-C5 -176°; C2-N4-C5-C6 69°; N4-C5-C6-N7 139°; C6-N7-O8-H19 180°; C9-C10-C11-N12 139° | 0.9
- 3: C1-C2-N4-C5 180°; C2-N4-C5-C6 -76°; N4-C5-C6-N7 154°; C6-N7-O8-H19 176°; C9-C10-C11-N12 154° | 3.2
- 4: C1-C2-N4-C5 9°; C2-N4-C5-C6 75°; N4-C5-C6-N7 -130°; C6-N7-O8-H19 -178°; C9-C10-C11-N12 160° | 8.9